Calculated forces (±0.009 eV/Å), one bond to hydrogen stretched or pressed. Atoms in the order of the SMILES, hydrogens last

| molecule | bond | relaxed length (Å) | length (Å) | force on H, away from its neighbour (eV/Å) | energy above the relaxed shape (eV) |
| --- | --- | --- | --- | --- | --- |
| CC(=O)O[C@@](O)(C#N)CC1CCC1 | C11–H22 | 1.088 | 1.414 | -4.448 | 0.987 |